Calculated deprotonation enthalpies of CC(=O)c1cccs1 (isolated molecules, 298.15 K, ±0.5 kcal/mol):

{"ion_formed": "[CH2-]C(=O)c1cccs1", "atom": "C", "deprotonation_enthalpy_kcal_per_mol": 361.1}